Computed conformers (gas phase, atoms numbered as in the SMILES, hydrogens last, from a machine-learned potential, ±0.4 kJ/mol)

**O=S(=O)(Nc1ccccc1)[C@H]1CCCCCCN1**

conformer: shape, relative energy (kJ/mol)
- 1: O1-S2-N4-C5 -61°; S2-N4-C5-C6 -131°; O1-S2-C11-C12 178°, 0.0
- 2: O1-S2-N4-C5 -179°; S2-N4-C5-C6 -52°; O1-S2-C11-C12 -179°, 2.0
- 3: O1-S2-N4-C5 -178°; S2-N4-C5-C6 131°; O1-S2-C11-C12 -177°, 2.0
- 4: O1-S2-N4-C5 -60°; S2-N4-C5-C6 -129°; O1-S2-C11-C12 -179°, 4.2
- 5: O1-S2-N4-C5 158°; S2-N4-C5-C6 21°; O1-S2-C11-C12 -73°, 5.3

**O=[N+]([O-])c1ccccc1COc1cnncc1Cl**

- 1: O1-N2-C4-C5 -167°; C8-C9-C10-O11 -6°; C9-C10-O11-C12 -180°; C10-O11-C12-C13 0°, 0.0
- 2: O1-N2-C4-C5 23°; C8-C9-C10-O11 -15°; C9-C10-O11-C12 -76°; C10-O11-C12-C13 2°, 1.1
- 3: O1-N2-C4-C5 -142°; C8-C9-C10-O11 -124°; C9-C10-O11-C12 -165°; C10-O11-C12-C13 -15°, 5.8
- 4: O1-N2-C4-C5 138°; C8-C9-C10-O11 -31°; C9-C10-O11-C12 -73°; C10-O11-C12-C13 -5°, 7.1
- 5: O1-N2-C4-C5 -136°; C8-C9-C10-O11 -128°; C9-C10-O11-C12 70°; C10-O11-C12-C13 10°, 9.0

**C=C(C)[P@H]CN**

- 1: C1-C2-P4-C5 -104°; C2-P4-C5-N6 74°; P4-C5-N6-H15 60°, 0.0
- 2: C1-C2-P4-C5 125°; C2-P4-C5-N6 -41°; P4-C5-N6-H15 -171°, 2.7
- 3: C1-C2-P4-C5 -112°; C2-P4-C5-N6 -168°; P4-C5-N6-H15 62°, 3.9
- 4: C1-C2-P4-C5 111°; C2-P4-C5-N6 87°; P4-C5-N6-H15 178°, 5.1
- 5: C1-C2-P4-C5 114°; C2-P4-C5-N6 -162°; P4-C5-N6-H15 -170°, 10.4